Computed conformers (isolated molecules, atoms numbered as in the SMILES, hydrogens last, ±0.1 kcal/mol)

COC[C@@H](CO)OC(=O)n1ccc([C@H](N)NC(C)=O)c1C(N)=O

conformer: shape | ΔE (kcal/mol)
1: C1-O2-C3-C4 -75°; O2-C3-C4-C5 -177°; C3-C4-C5-O6 -177°; C4-C5-O6-H32 -73°; C3-C4-O7-C8 107°; hydrogen bond O6-H···O23 1.86 Å; hydrogen bond N22-H···O19 1.84 Å | 0.00
2: C1-O2-C3-C4 -167°; O2-C3-C4-C5 -52°; C3-C4-C5-O6 162°; C4-C5-O6-H32 57°; C3-C4-O7-C8 155°; hydrogen bond N16-H···O23 1.86 Å | 6.88
3: C1-O2-C3-C4 75°; O2-C3-C4-C5 44°; C3-C4-C5-O6 44°; C4-C5-O6-H32 -73°; C3-C4-O7-C8 157°; hydrogen bond N22-H···O19 1.89 Å | 7.55
4: C1-O2-C3-C4 179°; O2-C3-C4-C5 -179°; C3-C4-C5-O6 -61°; C4-C5-O6-H32 -175°; C3-C4-O7-C8 101°; hydrogen bond N15-H···O19 2.16 Å; hydrogen bond N16-H···O23 2.14 Å; hydrogen bond N22-H···O9 1.81 Å | 9.17

COCC(COC)c1cccc2nn(C(C)C)nc12

1: C1-O2-C3-C4 -177°; O2-C3-C4-C5 56°; C3-C4-C5-O6 59°; C4-C5-O6-C7 -177°; C3-C4-C8-C9 57° | 0.00
2: C1-O2-C3-C4 -178°; O2-C3-C4-C5 -175°; C3-C4-C5-O6 173°; C4-C5-O6-C7 175°; C3-C4-C8-C9 -119° | 0.57
3: C1-O2-C3-C4 -176°; O2-C3-C4-C5 -174°; C3-C4-C5-O6 174°; C4-C5-O6-C7 176°; C3-C4-C8-C9 -118° | 0.60
4: C1-O2-C3-C4 77°; O2-C3-C4-C5 62°; C3-C4-C5-O6 -172°; C4-C5-O6-C7 -179°; C3-C4-C8-C9 119° | 0.77
5: C1-O2-C3-C4 102°; O2-C3-C4-C5 62°; C3-C4-C5-O6 66°; C4-C5-O6-C7 -175°; C3-C4-C8-C9 105° | 1.02

COC[C@@](Cl)(CN)CO[C@@H]1CC[C@H](F)c2nc(CCO)ccc21

1: C1-O2-C3-C4 -180°; O2-C3-C4-Cl5 65°; C3-C4-C6-N7 179°; C4-C6-N7-H31 -178°; C3-C4-C8-O9 -62°; hydrogen bond O20-H···N16 2.03 Å | 0.00
2: C1-O2-C3-C4 -178°; O2-C3-C4-Cl5 72°; C3-C4-C6-N7 72°; C4-C6-N7-H31 83°; C3-C4-C8-O9 -169°; hydrogen bond O20-H···N16 2.09 Å | 0.16
3: C1-O2-C3-C4 -177°; O2-C3-C4-Cl5 65°; C3-C4-C6-N7 179°; C4-C6-N7-H31 53°; C3-C4-C8-O9 -68°; hydrogen bond O20-H···N16 2.07 Å | 0.18
4: C1-O2-C3-C4 -178°; O2-C3-C4-Cl5 175°; C3-C4-C6-N7 -178°; C4-C6-N7-H31 54°; C3-C4-C8-O9 48°; hydrogen bond O20-H···N16 2.09 Å | 1.89
5: C1-O2-C3-C4 174°; O2-C3-C4-Cl5 -74°; C3-C4-C6-N7 56°; C4-C6-N7-H31 -80°; C3-C4-C8-O9 -177°; hydrogen bond O20-H···N16 2.07 Å | 2.06

COC[C@@](Cl)(CN)CO[C@H]1CC[C@H](F)c2nc(CCO)ccc21

1: C1-O2-C3-C4 -172°; O2-C3-C4-Cl5 72°; C3-C4-C6-N7 -53°; C4-C6-N7-H31 173°; C3-C4-C8-O9 -59° | 0.00
2: C1-O2-C3-C4 178°; O2-C3-C4-Cl5 -173°; C3-C4-C6-N7 -176°; C4-C6-N7-H31 74°; C3-C4-C8-O9 -69°; hydrogen bond O20-H···N16 2.02 Å | 1.78
3: C1-O2-C3-C4 -179°; O2-C3-C4-Cl5 66°; C3-C4-C6-N7 -176°; C4-C6-N7-H31 72°; C3-C4-C8-O9 -62° | 2.41
4: C1-O2-C3-C4 -175°; O2-C3-C4-Cl5 -165°; C3-C4-C6-N7 -179°; C4-C6-N7-H31 71°; C3-C4-C8-O9 -58°; hydrogen bond O20-H···N16 2.02 Å | 2.64
5: C1-O2-C3-C4 -178°; O2-C3-C4-Cl5 174°; C3-C4-C6-N7 168°; C4-C6-N7-H31 48°; C3-C4-C8-O9 160°; hydrogen bond O20-H···N16 2.07 Å | 3.71

COC[C@@](Cl)(NO)c1c(CO)cccc1P(C)C

1: C1-O2-C3-C4 -133°; O2-C3-C4-Cl5 67°; C3-C4-N6-O7 -55°; C4-N6-O7-H25 -56°; C3-C4-C8-C9 -26°; hydrogen bond O11-H···O2 1.83 Å | 0.00
2: C1-O2-C3-C4 176°; O2-C3-C4-Cl5 -69°; C3-C4-N6-O7 57°; C4-N6-O7-H25 120°; C3-C4-C8-C9 35° | 0.28
3: C1-O2-C3-C4 178°; O2-C3-C4-Cl5 67°; C3-C4-N6-O7 -171°; C4-N6-O7-H25 51°; C3-C4-C8-C9 93° | 1.13
4: C1-O2-C3-C4 168°; O2-C3-C4-Cl5 -83°; C3-C4-N6-O7 53°; C4-N6-O7-H25 -73°; C3-C4-C8-C9 -156°; hydrogen bond O7-H···O2 2.01 Å; hydrogen bond O11-H···O7 2.29 Å | 3.52
5: C1-O2-C3-C4 -69°; O2-C3-C4-Cl5 91°; C3-C4-N6-O7 -177°; C4-N6-O7-H25 42°; C3-C4-C8-C9 -40°; hydrogen bond O11-H···O2 1.88 Å | 3.86

COC[C@@H](N)[C@@]1(B(O)OCO)C[C@H]1O

1: C1-O2-C3-C4 176°; O2-C3-C4-N5 -56°; C3-C4-N5-H21 -175°; C3-C4-C6-B7 -64°; C4-C6-B7-O8 19°; hydrogen bond O8-H···O2 1.71 Å | 0.00
2: C1-O2-C3-C4 -77°; O2-C3-C4-N5 178°; C3-C4-N5-H21 -173°; C3-C4-C6-B7 -63°; C4-C6-B7-O8 -24°; hydrogen bond O8-H···N5 1.92 Å | 0.14
3: C1-O2-C3-C4 174°; O2-C3-C4-N5 161°; C3-C4-N5-H21 56°; C3-C4-C6-B7 75°; C4-C6-B7-O8 -18°; hydrogen bond N5-H···O14 2.24 Å; hydrogen bond O8-H···O2 1.73 Å | 1.94
4: C1-O2-C3-C4 83°; O2-C3-C4-N5 -78°; C3-C4-N5-H21 -173°; C3-C4-C6-B7 -77°; C4-C6-B7-O8 92°; hydrogen bond O8-H···O2 2.18 Å | 9.78